## Bond strengths, computed (isolated molecules, 298.15 K, some bonds left out, from a machine-learned potential, ±2 kJ/mol)

### O=C1OCCC1Oc1ccccc1

bond: radicals formed; bond dissociation enthalpy (kJ/mol)
C-O: O=C1[CH]CCO1 + phenoxy radical ([O]c1ccccc1); 248.7
C-H: O=C1OCC[C]1Oc1ccccc1 + hydrogen atom ([H]); 375.2
C-H: O=C1O[CH]CC1Oc1ccccc1 + hydrogen atom ([H]); 409.9
C-H: O=C1OC[CH]C1Oc1ccccc1 + hydrogen atom ([H]); 420.8
C-O: [O]C1CCOC1=O + phenyl radical ([c]1ccccc1); 423.7
C-H: O=C1OCCC1Oc1c[c]ccc1 + hydrogen atom ([H]); 471.5
C-H: O=C1OCCC1Oc1[c]cccc1 + hydrogen atom ([H]); 473.3
C-H: O=C1OCCC1Oc1cc[c]cc1 + hydrogen atom ([H]); 475.6

### CP(C)C(O)(O)CCO

C-P: C[P]C + OCC[C](O)O; 274.3
C-P: methyl radical ([CH3]) + C[P]C(O)(O)CCO; 314.4
C-C: CP(C)[C](O)O + [CH2]CO; 361.1
C-C: [CH2]C(O)(O)P(C)C + [CH2]O; 367.4
C-O: CP(C)[C](O)CCO + hydroxyl radical ([OH]); 390.6
C-H: CP(C)C(O)(O)C[CH]O + hydrogen atom ([H]); 398.3
C-O: [CH2]CC(O)(O)P(C)C + hydroxyl radical ([OH]); 402.2
C-H: [CH2]P(C)C(O)(O)CCO + hydrogen atom ([H]); 405.4
C-H: CP(C)C(O)(O)[CH]CO + hydrogen atom ([H]); 416.1
O-H: CP(C)C(O)(O)CC[O] + hydrogen atom ([H]); 441.5

### C=COCCC(=O)O

C-O: C=C[O] + [CH2]CC(=O)O; 275.4
C-C: [CH2]OC=C + [CH2]C(=O)O; 355.7
C-C: [CH2]COC=C + O=[C]O; 390.7
C-H: C=COC[CH]C(=O)O + hydrogen atom ([H]); 399.7
C-H: C=CO[CH]CC(=O)O + hydrogen atom ([H]); 408.5
C-O: vinyl radical ([CH]=C) + [O]CCC(=O)O; 424.3
C-O: C=COCC[C]=O + hydroxyl radical ([OH]); 459.9
C-H: C=[C]OCCC(=O)O + hydrogen atom ([H]); 460.8
O-H: C=COCCC([O])=O + hydrogen atom ([H]); 460.9
C-H: [CH]=COCCC(=O)O + hydrogen atom ([H]); 473.6

### COC1CC(Br)OC1=O

C-Br: COC1C[CH]OC1=O + bromine atom ([Br]); 287.5
C-O: methoxy radical (C[O]) + O=C1[CH]CC(Br)O1; 332.5
C-H: CO[C]1CC(Br)OC1=O + hydrogen atom ([H]); 359.9
C-O: methyl radical ([CH3]) + [O]C1CC(Br)OC1=O; 361.9
C-H: [CH2]OC1CC(Br)OC1=O + hydrogen atom ([H]); 409.2
C-H: COC1C[C](Br)OC1=O + hydrogen atom ([H]); 412.0
C-H: COC1[CH]C(Br)OC1=O + hydrogen atom ([H]); 416.1

### CC(O[N+](=O)[O-])C1CC1

N-O: CC([O])C1CC1 + O=[N+][O-]; 177.0
C-O: C[CH]C1CC1 + [O][N+](=O)[O-]; 346.7
C-H: [CH2]C(O[N+](=O)[O-])C1CC1 + hydrogen atom ([H]); 430.8
C-H: CC(O[N+](=O)[O-])[C]1CC1 + hydrogen atom ([H]); 451.5
C-H: CC(O[N+](=O)[O-])C1[CH]C1 + hydrogen atom ([H]); 456.7

### O=Cc1cc(CO)ccn1

C-O: [CH2]c1ccnc(C=O)c1 + hydroxyl radical ([OH]); 343.3
C-H: O=Cc1cc([CH]O)ccn1 + hydrogen atom ([H]); 344.3
C-H: O=[C]c1cc(CO)ccn1 + hydrogen atom ([H]); 390.9
C-C: formyl radical ([CH]=O) + OCc1c[c]ncc1; 394.1
C-C: O=Cc1c[c]ccn1 + [CH2]O; 414.8
O-H: [O]Cc1ccnc(C=O)c1 + hydrogen atom ([H]); 439.9
C-H: O=Cc1cc(CO)c[c]n1 + hydrogen atom ([H]); 451.8
C-H: O=Cc1cc(CO)[c]cn1 + hydrogen atom ([H]); 479.6
C-H: O=Cc1[c]c(CO)ccn1 + hydrogen atom ([H]); 480.5